**Enthalpies of homolysis (calculated, isolated molecules, 298.15 K, ±2 kJ/mol)**

FC(Cc1ccccc1)Oc1ccccc1

bond: radicals formed | enthalpy of homolysis (kJ/mol)
C-F: fluorine atom, [F] + [CH](Cc1ccccc1)Oc1ccccc1 | 493
C-C: F[CH]Oc1ccccc1 + benzyl radical, [CH2]c1ccccc1 | 344
C-C: [CH2]C(F)Oc1ccccc1 + phenyl radical, [c]1ccccc1 | 441
C-O: F[CH]Cc1ccccc1 + phenoxy radical, [O]c1ccccc1 | 317
C-O: [O]C(F)Cc1ccccc1 + phenyl radical, [c]1ccccc1 | 419
C-H: F[C](Cc1ccccc1)Oc1ccccc1 + hydrogen atom, [H] | 419
C-H: FC([CH]c1ccccc1)Oc1ccccc1 + hydrogen atom, [H] | 381
C-H: FC(Cc1[c]cccc1)Oc1ccccc1 + hydrogen atom, [H] | 471
C-H: FC(Cc1c[c]ccc1)Oc1ccccc1 + hydrogen atom, [H] | 471
C-H: FC(Cc1cc[c]cc1)Oc1ccccc1 + hydrogen atom, [H] | 472
C-H: FC(Cc1ccccc1)Oc1[c]cccc1 + hydrogen atom, [H] | 475
C-H: FC(Cc1ccccc1)Oc1c[c]ccc1 + hydrogen atom, [H] | 472
C-H: FC(Cc1ccccc1)Oc1cc[c]cc1 + hydrogen atom, [H] | 475

FC(Cc1ccccc1)c1ccc(Cl)cc1

C-F: fluorine atom, [F] + Clc1ccc([CH]Cc2ccccc2)cc1 | 431
C-C: F[CH]c1ccc(Cl)cc1 + benzyl radical, [CH2]c1ccccc1 | 287
C-C: [CH2]C(F)c1ccc(Cl)cc1 + phenyl radical, [c]1ccccc1 | 442
C-C: F[CH]Cc1ccccc1 + Clc1cc[c]cc1 | 441
C-Cl: FC(Cc1ccccc1)c1cc[c]cc1 + chlorine atom, [Cl] | 406
C-H: F[C](Cc1ccccc1)c1ccc(Cl)cc1 + hydrogen atom, [H] | 370
C-H: FC([CH]c1ccccc1)c1ccc(Cl)cc1 + hydrogen atom, [H] | 381
C-H: FC(Cc1[c]cccc1)c1ccc(Cl)cc1 + hydrogen atom, [H] | 471
C-H: FC(Cc1c[c]ccc1)c1ccc(Cl)cc1 + hydrogen atom, [H] | 471
C-H: FC(Cc1cc[c]cc1)c1ccc(Cl)cc1 + hydrogen atom, [H] | 473
C-H: FC(Cc1ccccc1)c1[c]cc(Cl)cc1 + hydrogen atom, [H] | 473
C-H: FC(Cc1ccccc1)c1c[c]c(Cl)cc1 + hydrogen atom, [H] | 479

FC(Cl)CS

C-F: fluorine atom, [F] + SC[CH]Cl | 464
C-Cl: F[CH]CS + chlorine atom, [Cl] | 354
C-C: F[CH]Cl + [CH2]S | 359
C-S: [CH2]C(F)Cl + sulfanyl radical, [SH] | 315
C-H: F[C](Cl)CS + hydrogen atom, [H] | 411
C-H: FC(Cl)[CH]S + hydrogen atom, [H] | 394
S-H: FC(Cl)C[S] + hydrogen atom, [H] | 369

FC(Cl)Cc1ccccc1

C-F: fluorine atom, [F] + Cl[CH]Cc1ccccc1 | 469
C-Cl: F[CH]Cc1ccccc1 + chlorine atom, [Cl] | 360
C-C: F[CH]Cl + benzyl radical, [CH2]c1ccccc1 | 335
C-C: [CH2]C(F)Cl + phenyl radical, [c]1ccccc1 | 433
C-H: F[C](Cl)Cc1ccccc1 + hydrogen atom, [H] | 412
C-H: FC(Cl)[CH]c1ccccc1 + hydrogen atom, [H] | 376
C-H: FC(Cl)Cc1[c]cccc1 + hydrogen atom, [H] | 471
C-H: FC(Cl)Cc1c[c]ccc1 + hydrogen atom, [H] | 472
C-H: FC(Cl)Cc1cc[c]cc1 + hydrogen atom, [H] | 473